Electron affinities of radicals, calculated (gas phase, 298.15 K, machine-learned potential, ±2 kJ/mol)

radical                anion                   electron affinity (kJ/mol)
CCN1CC[C](C(=O)OC)CC1  CCN1CC[C-](C(=O)OC)CC1  145.3
CCN1CC[C](C=O)CC1      CCN1CC[C-](C=O)CC1      161.2